# Geometry, computed (isolated molecules, Å, at the energy minimum)

29
C12H15FSi
C 3.560 -1.210 -0.702
H -2.407 2.421 1.334
C -2.149 1.595 0.680
C -0.555 -0.217 -0.053
C 0.896 -0.561 -0.278
C 3.068 -0.027 -1.224
H -1.145 -1.072 -1.945
C 1.732 0.288 -1.006
H 1.340 1.211 -1.413
H 1.270 0.657 2.620
C -0.728 1.103 0.724
C -1.345 -0.171 -1.364
Si -0.178 0.926 2.518
H -3.377 0.173 -2.007
C 2.769 -2.080 0.021
C 1.434 -1.744 0.226
H -3.232 -0.980 -0.703
H 3.721 0.624 -1.785
C -2.835 -0.033 -1.082
H 3.192 -2.994 0.412
H -0.487 2.176 3.245
H 0.801 -2.415 0.793
C -3.100 1.063 -0.092
F 4.852 -1.522 -0.908
H -4.108 1.452 -0.027
H -0.993 -1.021 0.551
H -0.921 -0.190 3.142
H -0.076 1.867 0.281
H -1.003 0.682 -1.957

Structure: Fc1ccc([C@@H]2CCC=C[C@H]2[SiH3])cc1

20
C8H9F2N
C -0.611 0.846 -0.574
H -0.860 -1.626 0.438
C -0.466 0.778 1.920
H -0.674 1.241 2.876
F -0.613 -1.589 -2.174
C -0.212 1.928 -1.484
H 1.306 -0.370 2.180
N 0.124 2.765 -2.207
H -0.150 -1.173 2.709
F 1.535 -1.870 -1.876
C -0.867 1.397 0.811
C 0.458 -0.256 -0.550
C 0.256 -0.536 1.923
H -1.539 0.426 -0.973
H 0.835 -2.083 0.526
C 0.150 -1.238 0.575
H 0.751 -0.251 -2.720
H -1.402 2.336 0.866
H 1.431 0.210 -0.370
C 0.550 -0.936 -1.897

Structure: N#C[C@@H]1C=CCC[C@H]1C(F)F

24
C9H13NO
H 1.015 1.340 -1.629
C 1.407 1.928 0.832
H -0.461 -2.218 1.524
H 0.012 1.495 3.058
C 0.553 -0.509 -2.587
H -0.983 -0.631 3.565
H 0.985 -0.551 0.079
H 0.588 -0.075 -3.590
C 0.231 0.578 -1.575
H -2.144 -1.788 1.702
C 0.113 0.069 -0.143
H -2.019 -0.112 -0.037
C -1.145 -0.760 0.086
H -0.632 1.978 0.521
N 2.436 2.453 0.799
O 1.763 -1.188 -2.289
C 0.109 1.242 0.853
H -0.703 1.069 -1.869
H 2.479 -0.550 -2.312
H -0.216 -1.279 -2.593
C -1.158 -1.375 1.480
C -0.785 -0.375 2.531
H -1.220 -1.545 -0.665
C -0.226 0.804 2.260

Structure: N#C[C@@H]1C=CCC[C@H]1CCO

20
C8H10ClN
H 0.899 2.316 -0.733
Cl -2.570 -1.671 -0.567
H -1.233 1.370 -1.396
C 0.337 -0.940 0.624
H -0.500 -0.169 -1.817
C 1.738 -0.526 0.237
C 0.278 -1.272 2.052
H 3.021 0.740 -0.802
H -2.822 0.482 0.316
H 1.176 1.517 -2.260
C -0.694 0.150 0.293
H 2.549 -1.107 0.656
C 1.990 0.496 -0.579
H -0.538 0.976 0.997
C 0.921 1.334 -1.216
H -2.263 -0.681 1.533
C -0.445 0.668 -1.118
C -2.118 -0.320 0.518
H 0.064 -1.850 0.080
N 0.210 -1.514 3.181

Structure: N#C[C@@H]1C=CCC[C@H]1CCl

29
C13H14N2
H -2.398 -0.511 -0.185
C 0.749 0.837 -2.633
H 2.501 3.541 -3.135
H -3.010 -0.781 2.137
H 1.589 3.614 -0.895
C 1.251 -1.891 0.649
H -1.331 -1.907 -0.139
C -2.395 -1.574 1.700
N 1.791 -2.609 -0.080
H -0.889 0.562 1.566
H -1.809 -2.624 3.564
H -3.081 -2.384 1.448
C 0.159 0.108 -1.609
H -0.229 -0.876 -1.829
C 1.280 2.104 -2.391
C -0.527 -0.159 0.826
H 0.556 -2.224 3.432
H 2.172 2.312 -4.200
C 0.074 0.621 -0.315
H 1.273 -0.330 2.004
C 0.529 -1.004 1.574
H 0.544 2.318 0.910
H 0.799 0.418 -3.630
C -0.105 -1.823 2.675
C -1.416 -2.055 2.730
N 1.821 2.862 -3.433
C 1.197 2.626 -1.100
C 0.603 1.890 -0.084
C -1.698 -1.060 0.445

Structure: N#C[C@@H]1C=CCC[C@@H]1c1ccc(N)cc1

29
C13H14N2
H 2.308 0.843 4.108
H -0.039 1.542 0.966
C 0.344 0.548 0.719
C 2.431 1.257 1.930
H 2.280 -0.374 0.536
C 0.717 -0.092 3.145
C -0.052 -0.390 1.878
C 1.821 0.654 3.160
H -1.604 1.795 -0.707
C -1.494 -0.706 -2.993
C -1.279 0.877 -1.181
C -1.878 0.480 -2.370
H -2.974 -0.712 -4.378
H -2.027 -2.075 -4.392
N -2.053 -1.085 -4.216
N -2.628 -0.200 2.345
H 0.326 -0.510 4.063
H 2.247 2.335 1.929
H 2.165 1.207 -0.217
C -0.494 -1.479 -2.398
C 0.098 -1.072 -1.211
H 3.515 1.137 1.964
C 1.869 0.631 0.660
H -2.652 1.093 -2.815
H 0.867 -1.697 -0.775
H 0.141 -1.423 1.569
H -0.179 -2.401 -2.871
C -0.281 0.114 -0.581
C -1.495 -0.296 2.133

Structure: N#C[C@@H]1C=CCC[C@H]1c1ccc(N)cc1